Calculated conformers (gas phase, atoms numbered as in the SMILES, hydrogens last, ±0.1 kcal/mol)

NC=C=Cc1ccc(C(F)(F)F)cc1:

{"conformer": "1", "shape": "H15-N1-C2-C3 -144°; C3-C4-C5-C6 0°; C7-C8-C9-F10 -87°", "delta_e_kcal_per_mol": 0.00}
{"conformer": "2", "shape": "H15-N1-C2-C3 144°; C3-C4-C5-C6 178°; C7-C8-C9-F10 -61°", "delta_e_kcal_per_mol": 0.06}
{"conformer": "3", "shape": "H15-N1-C2-C3 -143°; C3-C4-C5-C6 -178°; C7-C8-C9-F10 -148°", "delta_e_kcal_per_mol": 0.12}

CN(C(F)F)[C@H]1C[C@H](N)NC[C@H]1CCO:

{"conformer": "1", "shape": "C1-N2-C3-F4 -58°; C1-N2-C6-C7 -34°; C7-C8-N9-H24 -65°; C11-C12-C13-C14 59°; C12-C13-C14-O15 -65°; N2 on C6 equatorial; N9 on C8 axial; C13 on C12 axial; hydrogen bond O15-H···N10 1.87 Å", "delta_e_kcal_per_mol": 0.00}
{"conformer": "2", "shape": "C1-N2-C3-F4 57°; C1-N2-C6-C7 -49°; C7-C8-N9-H24 -173°; C11-C12-C13-C14 -174°; C12-C13-C14-O15 52°; N2 on C6 axial; N9 on C8 equatorial; C13 on C12 equatorial", "delta_e_kcal_per_mol": 1.33}
{"conformer": "3", "shape": "C1-N2-C3-F4 -52°; C1-N2-C6-C7 105°; C7-C8-N9-H24 58°; C11-C12-C13-C14 -57°; C12-C13-C14-O15 -53°; N2 on C6 equatorial; N9 on C8 axial; C13 on C12 axial", "delta_e_kcal_per_mol": 1.43}
{"conformer": "4", "shape": "C1-N2-C3-F4 81°; C1-N2-C6-C7 -43°; C7-C8-N9-H24 64°; C11-C12-C13-C14 -68°; C12-C13-C14-O15 -179°; N2 on C6 axial; N9 on C8 equatorial; C13 on C12 equatorial", "delta_e_kcal_per_mol": 1.97}
{"conformer": "5", "shape": "C1-N2-C3-F4 -53°; C1-N2-C6-C7 84°; C7-C8-N9-H24 66°; C11-C12-C13-C14 30°; C12-C13-C14-O15 58°; N2 on C6 axial; N9 on C8 equatorial; C13 on C12 equatorial", "delta_e_kcal_per_mol": 2.46}

CN(C(F)F)[C@H]1C[C@H](N)NC[C@@H]1CCO:

{"conformer": "1", "shape": "C1-N2-C3-F4 -47°; C1-N2-C6-C7 80°; C7-C8-N9-H24 -66°; C11-C12-C13-C14 108°; C12-C13-C14-O15 59°; N2 on C6 equatorial; N9 on C8 axial; C13 on C12 equatorial", "delta_e_kcal_per_mol": 0.00}
{"conformer": "2", "shape": "C1-N2-C3-F4 -58°; C1-N2-C6-C7 -43°; C7-C8-N9-H24 70°; C11-C12-C13-C14 130°; C12-C13-C14-O15 59°; N2 on C6 equatorial; N9 on C8 axial; C13 on C12 equatorial; hydrogen bond O15-H···N2 2.07 Å", "delta_e_kcal_per_mol": 0.22}
{"conformer": "3", "shape": "C1-N2-C3-F4 64°; C1-N2-C6-C7 75°; C7-C8-N9-H24 71°; C11-C12-C13-C14 -72°; C12-C13-C14-O15 174°; N2 on C6 equatorial; N9 on C8 axial; C13 on C12 equatorial", "delta_e_kcal_per_mol": 2.61}
{"conformer": "4", "shape": "C1-N2-C3-F4 174°; C1-N2-C6-C7 80°; C7-C8-N9-H24 65°; C11-C12-C13-C14 -82°; C12-C13-C14-O15 58°; N2 on C6 equatorial; N9 on C8 axial; C13 on C12 equatorial", "delta_e_kcal_per_mol": 3.67}
{"conformer": "5", "shape": "C1-N2-C3-F4 -171°; C1-N2-C6-C7 -49°; C7-C8-N9-H24 -65°; C11-C12-C13-C14 146°; C12-C13-C14-O15 -177°; N2 on C6 equatorial; N9 on C8 axial; C13 on C12 equatorial", "delta_e_kcal_per_mol": 4.39}

CN(C(F)F)[C@H]1C[C@@H](N)NC[C@H]1CCO:

{"conformer": "1", "shape": "C1-N2-C3-F4 -60°; C1-N2-C6-C7 47°; C7-C8-N9-H24 -175°; C11-C12-C13-C14 78°; C12-C13-C14-O15 -174°; N2 on C6 equatorial; N9 on C8 equatorial; C13 on C12 axial", "delta_e_kcal_per_mol": 0.00}
{"conformer": "2", "shape": "C1-N2-C3-F4 -63°; C1-N2-C6-C7 165°; C7-C8-N9-H24 -42°; C11-C12-C13-C14 69°; C12-C13-C14-O15 76°; hydrogen bond O15-H···N2 1.95 Å", "delta_e_kcal_per_mol": 1.21}
{"conformer": "3", "shape": "C1-N2-C3-F4 -57°; C1-N2-C6-C7 -34°; C7-C8-N9-H24 -72°; C11-C12-C13-C14 -60°; C12-C13-C14-O15 -58°", "delta_e_kcal_per_mol": 2.15}
{"conformer": "4", "shape": "C1-N2-C3-F4 56°; C1-N2-C6-C7 49°; C7-C8-N9-H24 -176°; C11-C12-C13-C14 -60°; C12-C13-C14-O15 -64°", "delta_e_kcal_per_mol": 2.31}
{"conformer": "5", "shape": "C1-N2-C3-F4 56°; C1-N2-C6-C7 49°; C7-C8-N9-H24 -56°; C11-C12-C13-C14 -61°; C12-C13-C14-O15 -180°", "delta_e_kcal_per_mol": 2.45}